Calculated positions (Å), a molecule relaxed and distorted. Atoms in the order of the SMILES, hydrogens last

**C=C(/C=C/Br)Oc1ccccc1**

6.565 eV higher:
atom x y z
C1 0.381 2.007 -0.419
C2 1.164 1.183 0.224
C3 2.579 1.512 0.724
C4 3.468 0.756 1.357
Br5 4.957 1.370 1.982
O6 0.660 -0.144 0.549
C7 -0.253 -0.595 0.034
C8 -0.506 -1.324 -0.993
C9 -1.710 -1.808 -1.572
C10 -2.660 -1.648 -0.662
C11 -2.783 -0.881 0.344
C12 -1.500 -0.468 0.956
H13 0.540 3.109 -0.718
H14 -0.583 1.706 -0.977
H15 2.794 2.587 0.658
H16 2.978 -0.143 1.541
H17 0.462 -1.659 -1.607
H18 -1.889 -2.432 -2.369
H19 -3.550 -1.888 -0.959
H20 -3.638 -0.895 1.102
H21 -1.208 0.159 1.852

Relaxed:
atom x y z
C1 0.422 1.955 -0.579
C2 1.204 1.134 0.134
C3 2.496 1.547 0.666
C4 3.274 0.738 1.385
Br5 4.929 1.303 2.071
O6 0.900 -0.164 0.447
C7 -0.337 -0.632 0.040
C8 -0.431 -1.349 -1.144
C9 -1.668 -1.858 -1.528
C10 -2.790 -1.645 -0.736
C11 -2.677 -0.926 0.450
C12 -1.446 -0.415 0.844
H13 0.766 2.960 -0.766
H14 -0.535 1.651 -0.970
H15 2.802 2.561 0.453
H16 3.020 -0.281 1.626
H17 0.454 -1.500 -1.744
H18 -1.752 -2.422 -2.447
H19 -3.749 -2.042 -1.038
H20 -3.547 -0.764 1.070
H21 -1.334 0.147 1.760